**Conformers of C(=C\[C@@H]1C[C@@H]2CCCC[C@@H]2S1)/c1nnns1, computed (gas phase, atoms numbered as in the SMILES, hydrogens last, ±0.1 kcal/mol)**

{"conformer": "1", "shape": "C1-C2-C3-C4 -123°; C2-C1-C12-N13 -172°; C4 on C5 axial; S11 on C10 equatorial", "delta_e_kcal_per_mol": 0.00}
{"conformer": "2", "shape": "C1-C2-C3-C4 -124°; C2-C1-C12-N13 -172°; C4 on C5 equatorial; S11 on C10 axial", "delta_e_kcal_per_mol": 1.13}
{"conformer": "3", "shape": "C1-C2-C3-C4 115°; C2-C1-C12-N13 4°; C4 on C5 axial; S11 on C10 equatorial", "delta_e_kcal_per_mol": 1.32}
{"conformer": "4", "shape": "C1-C2-C3-C4 128°; C2-C1-C12-N13 3°; C4 on C5 equatorial; S11 on C10 axial", "delta_e_kcal_per_mol": 1.50}
{"conformer": "5", "shape": "C1-C2-C3-C4 -6°; C2-C1-C12-N13 4°; C4 on C5 axial; S11 on C10 equatorial", "delta_e_kcal_per_mol": 2.58}